# Calculated geometry and vibrations (isolated molecules, Å, at the energy minimum)

## CS(=O)(=O)[C@@]12CCCCC[C@@H]1CC[C@@H]2/C(F)=C/c1nc[nH]n1, C15H22FN3O2S

Frequencies (harmonic, cm-1): 19, 28, 39, 47, 76, 91, 131, 143, 165, 187, 197, 214, 230, 247, 258, 271, 288, 314, 329, 332, 354, 364, 380, 391, 432, 469, 489, 507, 514, 537, 553, 578, 625, 673, 678, 721, 738, 763, 790, 814, 837, 843, 863, 870, 870, 883, 905, 917, 956, 970, 971, 980, 985, 994, 1008, 1016, 1035, 1045, 1056, 1075, 1106, 1108, 1134, 1140, 1154, 1159, 1166, 1186, 1201, 1232, 1233, 1240, 1264, 1270, 1297, 1305, 1318, 1324, 1330, 1336, 1352, 1357, 1359, 1367, 1376, 1389, 1395, 1402, 1404, 1411, 1415, 1460, 1466, 1483, 1487, 1488, 1490, 1493, 1500, 1506, 1510, 1512, 1548, 1750, 3009, 3019, 3023, 3035, 3040, 3044, 3053, 3058, 3063, 3066, 3068, 3071, 3074, 3090, 3109, 3111, 3120, 3169, 3193, 3236, 3271, 3677
Zero-point energy: 231.7 kcal/mol
Entropy at 298.15 K (vibrations below 60 cm^-1 counted as 60): 608.4 J/(mol K)
Rotational constants (GHz): 0.435, 0.166, 0.154

44
CS(=O)(=O)[C@@]12CCCCC[C@@H]1CC[C@@H]2/C(F)=C/c1nc[nH]n1 C15H22FN3O2S
H -2.84 -3.42 4.62
C 2.36 0.98 0.81
O 3.10 -0.33 -1.92
H -4.84 -1.79 4.62
H 3.05 2.97 1.18
H 0.01 3.28 -1.76
C 1.09 0.17 0.53
H 2.72 0.67 1.79
H 0.25 0.66 1.03
C 2.19 -2.49 -0.83
C -4.05 -1.84 3.88
C -2.31 -0.95 1.00
C 2.14 2.48 0.85
H -2.88 -0.10 0.66
H 3.14 0.73 0.10
C 1.72 3.09 -0.48
H 1.37 1.32 -2.47
C 0.40 2.55 -1.05
H -1.19 1.89 -3.04
C -0.77 0.97 -2.64
O 1.25 -1.52 -3.04
H -2.56 -0.18 -2.10
H -2.03 1.00 -0.90
H 2.85 -3.10 -1.45
C -1.27 -1.34 0.27
N -3.04 -2.71 3.94
H 1.37 2.71 1.60
H 1.17 -0.81 1.00
H -0.54 0.30 -3.47
N -2.21 -2.55 2.88
S 1.87 -1.07 -1.83
C 0.50 1.23 -1.82
H -0.35 2.49 -0.25
N -3.94 -1.08 2.82
H -0.67 -1.59 -1.72
H 1.62 4.17 -0.36
C 0.65 -0.05 -0.93
H 2.51 2.93 -1.22
C -0.76 -0.76 -1.01
C -2.79 -1.55 2.23
H 1.26 -3.02 -0.63
C -1.68 0.28 -1.65
F -0.56 -2.43 0.65
H 2.69 -2.20 0.08

## CS(=O)(=O)[C@@]12CCCCC[C@@H]1CC[C@H]2/C(F)=C/c1nc[nH]n1, C15H22FN3O2S

Frequencies (harmonic, cm-1): 25, 28, 49, 52, 65, 97, 119, 133, 155, 182, 184, 206, 212, 240, 248, 272, 299, 314, 321, 332, 352, 361, 372, 393, 425, 475, 489, 500, 514, 544, 550, 585, 645, 677, 684, 725, 755, 758, 782, 785, 829, 836, 855, 860, 871, 874, 911, 917, 939, 965, 973, 978, 992, 994, 1010, 1021, 1033, 1058, 1073, 1088, 1106, 1108, 1128, 1138, 1160, 1162, 1174, 1189, 1198, 1228, 1251, 1258, 1262, 1273, 1285, 1303, 1306, 1313, 1330, 1343, 1348, 1349, 1352, 1367, 1369, 1380, 1393, 1395, 1404, 1407, 1410, 1461, 1462, 1482, 1488, 1488, 1490, 1490, 1495, 1507, 1511, 1513, 1546, 1749, 3007, 3011, 3015, 3020, 3040, 3042, 3061, 3064, 3065, 3066, 3070, 3074, 3080, 3100, 3110, 3118, 3148, 3165, 3189, 3244, 3272, 3677
Zero-point energy: 231.6 kcal/mol
Entropy at 298.15 K (vibrations below 60 cm^-1 counted as 60): 612.4 J/(mol K)
Rotational constants (GHz): 0.544, 0.159, 0.158

44
CS(=O)(=O)[C@@]12CCCCC[C@@H]1CC[C@H]2/C(F)=C/c1nc[nH]n1 C15H22FN3O2S
H -5.92 2.10 1.70
C 2.86 -1.48 -2.53
C 2.07 -0.83 -0.16
N -5.17 1.60 2.15
O 1.09 1.44 1.85
O 2.12 2.18 -0.28
C -5.02 1.25 3.43
C -3.35 0.60 2.33
C 0.21 0.10 -1.75
H -0.61 0.80 -1.75
H 0.27 -2.42 2.04
C -0.40 2.59 0.06
C 0.73 -0.06 -0.32
C -2.06 -0.01 2.08
H 3.72 -0.84 -2.31
H 1.33 -2.49 -1.37
C 1.23 0.48 -2.83
H -1.45 -0.20 2.95
C 1.91 -0.73 -3.46
H 2.52 -2.36 1.32
F -2.30 -0.13 -0.22
C 2.06 -1.37 1.28
S 1.01 1.58 0.42
C 2.26 -1.94 -1.20
H -0.45 -1.79 -0.08
H -0.24 -0.86 -2.04
C -1.56 -0.33 0.89
H 0.46 -0.76 2.61
H -1.32 2.12 0.40
H 3.25 -2.35 -3.06
H 2.63 -0.72 1.94
C -0.23 -0.93 0.56
H -0.21 3.49 0.63
H 1.98 1.17 -2.43
H -5.75 1.47 4.20
H 0.70 1.02 -3.62
N -4.11 1.20 1.42
H 2.90 -0.13 -0.29
H -0.43 2.82 -1.00
N -3.88 0.62 3.60
H 1.13 -1.42 -3.80
H 2.46 -0.42 -4.34
H 2.96 -2.66 -0.76
C 0.59 -1.42 1.75